Computed electron affinities of radicals (isolated molecules, 298.15 K, from a machine-learned potential, ±0.6 kcal/mol):

radical: anion | electron affinity (kcal/mol)
C#CC1C[N]CCc2ccccc21: C#CC1C[N-]CCc2ccccc21 | 29.5
C#CC1CSCCC([NH])(N(C)C)C1OC: C#CC1CSCCC([NH-])(N(C)C)C1OC | 36.4
C#CC1NC(Oc2cccc3c2CN(C)CC3)CC[C]1C(N)=O: C#CC1NC(Oc2cccc3c2CN(C)CC3)CC[C-]1C(N)=O | 42.5
C#CC1CSCC[C](C(=O)c2ccccc2)C1: C#CC1CSCC[C-](C(=O)c2ccccc2)C1 | 48.5
C#CC1[N]C(Oc2cccc3c2CN(C)CC3)CCC1C(N)=O: C#CC1[N-]C(Oc2cccc3c2CN(C)CC3)CCC1C(N)=O | 52.3
C#CC1CNCC2CCCC12C([NH])=O: C#CC1CNCC2CCCC12C([NH-])=O | 70.7
C#CC1NC(Oc2cccc3c2CN(C)CC3)CCC1C([NH])=O: C#CC1NC(Oc2cccc3c2CN(C)CC3)CCC1C([NH-])=O | 72.6
[C]#CC1CSCCC(N)(N(C)C)C1OC: [C-]#CC1CSCCC(N)(N(C)C)C1OC | 73.1
[C]#CC1CNCCc2ccccc21: [C-]#CC1CNCCc2ccccc21 | 75.5
[C]#CC1CSCCC(C(=O)c2ccccc2)C1: [C-]#CC1CSCCC(C(=O)c2ccccc2)C1 | 81.8
[C]#CC1CNCC2CCCC12C(N)=O: [C-]#CC1CNCC2CCCC12C(N)=O | 83.0
[C]#CC1CSC([N+](=O)[O-])SCC1[Si](C)(C)C: [C-]#CC1CSC([N+](=O)[O-])SCC1[Si](C)(C)C | 83.8
[C]#CC1NC(Oc2cccc3c2CN(C)CC3)CCC1C(N)=O: [C-]#CC1NC(Oc2cccc3c2CN(C)CC3)CCC1C(N)=O | 88.1